# Conformers (calculated, isolated molecules, atoms numbered as in the SMILES, hydrogens last, from a machine-learned potential, ±0.4 kJ/mol)

## C#C[C@H](N)[C@]1([P@@](C)CC#N)S[C@](C)(S)[C@H](Cl)[C@@]1(N)C#N

conformer: shape | energy above the lowest (kJ/mol)
1: C2-C3-N4-H23 60°; C2-C3-C5-P6 53°; C3-C5-P6-C7 -71°; C5-P6-C8-C9 -174°; S11-C12-S14-H33 -177°; hydrogen bond N18-H···N4 2.27 Å | 0.00
2: C2-C3-N4-H23 168°; C2-C3-C5-P6 83°; C3-C5-P6-C7 -153°; C5-P6-C8-C9 -66°; S11-C12-S14-H33 -180° | 2.56
3: C2-C3-N4-H23 173°; C2-C3-C5-P6 64°; C3-C5-P6-C7 177°; C5-P6-C8-C9 121°; S11-C12-S14-H33 -178° | 4.72
4: C2-C3-N4-H23 -67°; C2-C3-C5-P6 -85°; C3-C5-P6-C7 66°; C5-P6-C8-C9 180°; S11-C12-S14-H33 -65° | 6.74
5: C2-C3-N4-H23 56°; C2-C3-C5-P6 158°; C3-C5-P6-C7 58°; C5-P6-C8-C9 78°; S11-C12-S14-H33 -179° | 14.15

## C#C[C@H](N)[C@H]1C[C@]2(NC(=O)[C@H]3CCS3)CCO[C@]2(F)CCN1C

1: C2-C3-N4-H26 155°; C2-C3-C5-C6 -177°; C6-C7-N8-C9 -64°; C7-N8-C9-O10 3°; N8-C9-C11-C12 -103° | 0.00
2: C2-C3-N4-H26 61°; C2-C3-C5-C6 76°; C6-C7-N8-C9 -61°; C7-N8-C9-O10 -2°; N8-C9-C11-C12 176° | 1.17
3: C2-C3-N4-H26 60°; C2-C3-C5-C6 63°; C6-C7-N8-C9 -66°; C7-N8-C9-O10 -7°; N8-C9-C11-C12 -93° | 1.18
4: C2-C3-N4-H26 -68°; C2-C3-C5-C6 62°; C6-C7-N8-C9 -63°; C7-N8-C9-O10 -2°; N8-C9-C11-C12 177° | 2.45
5: C2-C3-N4-H26 66°; C2-C3-C5-C6 -169°; C6-C7-N8-C9 -160°; C7-N8-C9-O10 4°; N8-C9-C11-C12 -92° | 3.91

## C#C[C@H](N)[C@@H]1C[C@]2(NC(=O)[C@H]3CCS3)CCO[C@@]2(F)CCN1C

1: C2-C3-N4-H26 -173°; C2-C3-C5-C6 64°; C6-C7-N8-C9 -55°; C7-N8-C9-O10 -5°; N8-C9-C11-C12 -82° | 0.00
2: C2-C3-N4-H26 -176°; C2-C3-C5-C6 -55°; C6-C7-N8-C9 -65°; C7-N8-C9-O10 0°; N8-C9-C11-C12 -103° | 1.09
3: C2-C3-N4-H26 -59°; C2-C3-C5-C6 -51°; C6-C7-N8-C9 -66°; C7-N8-C9-O10 -15°; N8-C9-C11-C12 170°; hydrogen bond N8-H···N22 2.29 Å | 2.92
4: C2-C3-N4-H26 -59°; C2-C3-C5-C6 -55°; C6-C7-N8-C9 -139°; C7-N8-C9-O10 5°; N8-C9-C11-C12 -96°; hydrogen bond N8-H···N22 2.09 Å | 3.01
5: C2-C3-N4-H26 -40°; C2-C3-C5-C6 -61°; C6-C7-N8-C9 -66°; C7-N8-C9-O10 4°; N8-C9-C11-C12 -101°; hydrogen bond N4-H···N22 2.26 Å | 4.30